Tautomeric equilibria, computed (isolated molecules, 298.15 K, ±0.03 eV):

tautomer A	tautomer B	ΔH (A to B) (eV)	ΔG (A to B) (eV)
COc1cccc(Cc2ccccc2)c1C(N)=O	COc1cccc(Cc2ccccc2)c1C(=N)O	0.580	0.574